Computed electron affinities of radicals (isolated molecules, 298.15 K, from a machine-learned potential, ±0.6 kcal/mol)

radical	anion	electron affinity (kcal/mol)
C[N]S(=O)(=O)c1cccc(C(F)(F)F)c1	C[N-]S(=O)(=O)c1cccc(C(F)(F)F)c1	76.7
COC(=O)c1cc([O])nc(N(C)C)c1	COC(=O)c1cc([O-])nc(N(C)C)c1	62.1